## Isomers, calculated (isolated molecules, 298.15 K)

### C8H13NO3 (±0.9 kJ/mol)

isomer: enthalpy above the lowest of these (kJ/mol)
- CO[C@H]1C(=O)NC(=O)[C@H]1C(C)C: 6
- CO[C@H]1C(=O)NC(=O)[C@@H]1C(C)C: 0

### C6H8BrNO2 (±0.8 kJ/mol)

- NC(=O)CC(=O)/C=C\CBr: 9
- NC(=O)CC(=O)/C=C/CBr: 0

### C9H16O2 (±0.9 kJ/mol)

- C=C(CCO)CO/C=C\CC: 5
- C=C(CCO)CO/C=C/CC: 0

### C6H8O2S (±1.7 kJ/mol)

- C[S@](=O)C=C=C[C@@H]1CO1: 331
- CC#C[C@H]1O[C@@H]1[S@](C)=O: 322
- CC(=O)C(=S)C[C@H]1CO1: 148
- COC(=O)CC#CCS: 126
- COC(=O)CC=C=CS: 118
- CC(=O)CC(=S)CC=O: 48
- O=C(O)CC1=C[C@H](S)C1: 47
- C=C[C@H]1C[C@H](S)OC1=O: 0

### C5H11OP (±0.7 kJ/mol)

- CP(C)/C=C\CO: 4
- CP(C)/C=C/CO: 0

### C18H35N3O (±1.3 kJ/mol)

- CN(C)[C@H]1O[C@H]2CNC[C@@H]2C[C@H]1C(C)(C)NCC1CCCC1: 27
- CN(C)[C@H]1O[C@@H]2CNC[C@H]2C[C@@H]1C(C)(C)NCC1CCCC1: 25
- CN(C)[C@H]1O[C@@H]2CNC[C@H]2C[C@H]1C(C)(C)NCC1CCCC1: 24
- CN(C)[C@H]1O[C@H]2CNC[C@@H]2C[C@@H]1C(C)(C)NCC1CCCC1: 0

### C5H5F3N2 (±1.9 kJ/mol)

- FC(F)(F)N1C=CNC=C1: 124
- FCc1cc(C(F)F)[nH]n1: 113
- Nc1ccc(C(F)(F)F)[nH]1: 22
- Cc1c[nH]c(C(F)(F)F)n1: 0

### C6H11BrFNO (±1.9 kJ/mol)

- CO[C@H]1CN[C@@H](F)[C@@H](Br)C1: 81
- FCO[C@H]1CCCN[C@H]1Br: 62
- CC(=O)NCC[C@H](Br)CF: 0